**Reaction enthalpies from bond strengths (computed, isolated molecules, 298.15 K, bond dissociation enthalpies in kcal/mol, ±0.5 kcal/mol)**

N#Cc1ccc(CO[SiH3])cc1 + hydrogen ([H][H]) → benzonitrile (N#Cc1ccccc1) + CO[SiH3]; broken C-C in N#Cc1ccc(CO[SiH3])cc1 100.3, H-H in hydrogen ([H][H]) 104.1; formed C-H in benzonitrile (N#Cc1ccccc1) 113.2, C-H in CO[SiH3] 96.8; ΔH 204.4 - 210.0 = -5.6 kcal/mol

CCC=NCCl + hydrogen peroxide (OO) → CCC=NO + OCCl; broken N-C in CCC=NCCl 72.8, O-O in hydrogen peroxide (OO) 50.1; formed N-O in CCC=NO 61.4, C-O in OCCl 94.6; ΔH 122.9 - 156.0 = -33.1 kcal/mol

[N-]=[N+]=CC(N)=O + chloromethane (CCl) → CNC(=O)C=[N+]=[N-] + hydrogen chloride (Cl); broken N-H in [N-]=[N+]=CC(N)=O 109.7, C-Cl in chloromethane (CCl) 83.6; formed N-C in CNC(=O)C=[N+]=[N-] 92.1, H-Cl in hydrogen chloride (Cl) 103.0; ΔH 193.3 - 195.1 = -1.8 kcal/mol